Calculated reaction enthalpies from bond strengths (isolated molecules, 298.15 K, bond dissociation enthalpies in kJ/mol, ±2 kJ/mol)

O=C(O)CNc1cccc(S)c1 + CCl (chloromethane) -> C (methane) + O=C(O)CNc1ccc(Cl)c(S)c1
Broken: H-C in O=C(O)CNc1cccc(S)c1 477.0, C-Cl in CCl (chloromethane) 349.7
Formed: H-C in C (methane) 438.0, C-Cl in O=C(O)CNc1ccc(Cl)c(S)c1 410.1
ΔH = 826.7 - 848.1 = -21.4 kJ/mol